**Calculated deprotonation enthalpies (gas phase, 298.15 K, ±2 kJ/mol)**

C=CC(OC(=O)CCC)C(C)=O:

ion formed	atom	deprotonation enthalpy (kJ/mol)
C=C[C-](OC(=O)CCC)C(C)=O	C	1458
C=CC(OC(=O)CCC)C([CH2-])=O	C	1504
C=CC(OC(=O)[CH-]CC)C(C)=O	C	1507

CC(=O)Nc1cccc2cc(CO)[nH]c12:

ion formed	atom	deprotonation enthalpy (kJ/mol)
CC(=O)Nc1cccc2cc(CO)[n-]c12	N	1404
CC(=O)[N-]c1cccc2cc(CO)[nH]c12	N	1424
[CH2-]C(=O)Nc1cccc2cc(CO)[nH]c12	C	1492

NCS:

ion formed	atom	deprotonation enthalpy (kJ/mol)
NC[S-]	S	1471

Nc1cc(C(=O)O)[nH]n1:

ion formed	atom	deprotonation enthalpy (kJ/mol)
Nc1cc(C(=O)[O-])[nH]n1	O	1396
Nc1cc(C(=O)O)[n-]n1	N	1442
[NH-]c1cc(C(=O)O)[nH]n1	N	1529

C#CC1CCCCC1C#C:

ion formed	atom	deprotonation enthalpy (kJ/mol)
[C-]#CC1CCCCC1C#C	C	1569